**Computed enthalpies of isomers of C12H19BrF3NO3 (gas phase, 298.15 K, machine-learned potential, ±0.3 kcal/mol)**

isomer	relative enthalpy (kcal/mol)
OCC[C@]12NCC[C@@]1(C(F)(F)F)C[C@H](CO)OC[C@H]2Br	2.3
OCC[C@]12NCC[C@]1(C(F)(F)F)C[C@@H](CO)OC[C@@H]2Br	0.5
OCC[C@]12NCC[C@@]1(C(F)(F)F)C[C@H](CO)OC[C@@H]2Br	0.4
OCC[C@]12NCC[C@]1(C(F)(F)F)C[C@H](CO)OC[C@H]2Br	0.0